Calculated positions (Å) and forces (meV/Å, ±9), one bond to hydrogen stretched or pressed. Atoms in the order of the SMILES, hydrogens last

molecule                      bond    relaxed length (Å)  length (Å)  force on H, away from its neighbour (meV/Å)  energy above the relaxed shape (meV)
O[C@H](Cl)[C@H](O)COC(F)(F)F  C6–H17  1.088               1.002       3711                                         147

## O[C@H](Cl)[C@H](O)COC(F)(F)F

Positions:
O1 0.916 -2.119 -0.230
C2 0.609 -1.357 0.868
Cl3 0.334 -2.402 2.336
C4 -0.668 -0.548 0.671
O5 -1.716 -1.409 0.273
C6 -0.520 0.452 -0.455
O7 0.511 1.358 -0.047
C8 0.795 2.327 -0.929
F9 1.214 1.842 -2.101
F10 -0.263 3.101 -1.189
F11 1.751 3.080 -0.422
H12 0.095 -2.526 -0.532
H13 1.462 -0.735 1.111
H14 -0.904 -0.021 1.597
H15 -1.923 -1.978 1.021
H16 -0.235 -0.049 -1.378
H17 -1.383 0.944 -0.583

Forces:
O1 23 11 9
C2 -1 -4 0
Cl3 -3 -5 2
C4 44 -42 10
O5 4 13 -7
C6 2998 -1794 413
O7 96 63 14
C8 8 -29 31
F9 0 3 -4
F10 -20 -2 -8
F11 4 2 0
H12 -22 -11 -5
H13 6 4 0
H14 -3 -4 -13
H15 -1 5 4
H16 55 -51 7
H17 -3189 1842 -455